# Reaction enthalpies from bond strengths (calculated, isolated molecules, 298.15 K, bond dissociation enthalpies in kJ/mol, ±2 kJ/mol)

COCC1NC1CO + Cl -> COCCl + OCC1CN1; broken C-C in COCC1NC1CO 395.1, Cl-H in Cl 431.1; formed C-Cl in COCCl 349.0, C-H in OCC1CN1 442.3; ΔH 826.2 - 791.3 = 34.9 kJ/mol